**Tautomers, computed (gas phase, 298.15 K, ±0.03 eV)**

tautomer A: tautomer B, ΔH (A to B) (eV), ΔG (A to B) (eV)
C=C(O)COC(=O)c1cccc(C(F)(F)F)c1: CC(=O)COC(=O)c1cccc(C(F)(F)F)c1, -0.422, -0.464
CC(O)=COC(=O)c1cccc(C(F)(F)F)c1: CC(=O)COC(=O)c1cccc(C(F)(F)F)c1, -0.392, -0.393
CC(O)=COC(=O)c1cccc(C(=N)O)c1: CC(=O)COC(=O)c1cccc(C(N)=O)c1, -0.924, -0.941
CC(O)=COC(=O)c1cccc(C(N)=O)c1: CC(=O)COC(=O)c1cccc(C(N)=O)c1, -0.403, -0.404
CC(=O)COC(=O)c1cccc(C(=N)O)c1: CC(=O)COC(=O)c1cccc(C(N)=O)c1, -0.510, -0.525
C=C(O)COC(=O)c1cccc(C(=N)O)c1: CC(=O)COC(=O)c1cccc(C(N)=O)c1, -0.927, -0.985